**Computed conformers (isolated molecules, atoms numbered as in the SMILES, hydrogens last, ±0.1 kcal/mol)**

**CC(=O)CCCBr**

conformer	shape	energy above the lowest (kcal/mol)
1	C1-C2-C4-C5 -168°; C2-C4-C5-C6 65°; C4-C5-C6-Br7 62°	0.00
2	C1-C2-C4-C5 179°; C2-C4-C5-C6 178°; C4-C5-C6-Br7 65°	0.92
3	C1-C2-C4-C5 -173°; C2-C4-C5-C6 70°; C4-C5-C6-Br7 177°	1.35
4	C1-C2-C4-C5 179°; C2-C4-C5-C6 71°; C4-C5-C6-Br7 176°	1.38

**CC(=O)CCCC1CC1**

conformer	shape	energy above the lowest (kcal/mol)
1	C1-C2-C4-C5 170°; C2-C4-C5-C6 -71°; C4-C5-C6-C7 178°; C5-C6-C7-C8 -151°	0.00
2	C1-C2-C4-C5 166°; C2-C4-C5-C6 -65°; C4-C5-C6-C7 -55°; C5-C6-C7-C8 163°	0.03
3	C1-C2-C4-C5 168°; C2-C4-C5-C6 -71°; C4-C5-C6-C7 179°; C5-C6-C7-C8 153°	0.22
4	C1-C2-C4-C5 158°; C2-C4-C5-C6 -83°; C4-C5-C6-C7 59°; C5-C6-C7-C8 -162°	0.24
5	C1-C2-C4-C5 180°; C2-C4-C5-C6 -179°; C4-C5-C6-C7 -180°; C5-C6-C7-C8 84°	0.43

**CC(=O)CCCC1CCC1**

conformer	shape	energy above the lowest (kcal/mol)
1	C1-C2-C4-C5 171°; C2-C4-C5-C6 -71°; C4-C5-C6-C7 178°; C5-C6-C7-C8 -171°	0.00
2	C1-C2-C4-C5 171°; C2-C4-C5-C6 -71°; C4-C5-C6-C7 -180°; C5-C6-C7-C8 172°	0.13
3	C1-C2-C4-C5 -163°; C2-C4-C5-C6 64°; C4-C5-C6-C7 58°; C5-C6-C7-C8 -81°	0.61
4	C1-C2-C4-C5 -167°; C2-C4-C5-C6 69°; C4-C5-C6-C7 64°; C5-C6-C7-C8 63°	0.67
5	C1-C2-C4-C5 177°; C2-C4-C5-C6 -177°; C4-C5-C6-C7 -64°; C5-C6-C7-C8 -169°	0.71

**CC(=O)CCCCC(=O)O**

conformer	shape	energy above the lowest (kcal/mol)
1	C1-C2-C4-C5 -168°; C2-C4-C5-C6 81°; C4-C5-C6-C7 -73°; C5-C6-C7-C8 83°; C6-C7-C8-O9 5°	0.00
2	C1-C2-C4-C5 -172°; C2-C4-C5-C6 70°; C4-C5-C6-C7 179°; C5-C6-C7-C8 -70°; C6-C7-C8-O9 -14°	0.62
3	C1-C2-C4-C5 -55°; C2-C4-C5-C6 -61°; C4-C5-C6-C7 175°; C5-C6-C7-C8 -71°; C6-C7-C8-O9 -9°	0.79
4	C1-C2-C4-C5 175°; C2-C4-C5-C6 177°; C4-C5-C6-C7 177°; C5-C6-C7-C8 -71°; C6-C7-C8-O9 -16°	1.19
5	C1-C2-C4-C5 176°; C2-C4-C5-C6 -87°; C4-C5-C6-C7 64°; C5-C6-C7-C8 66°; C6-C7-C8-O9 16°	1.81

**CC(=O)CCCCO**

conformer	shape	energy above the lowest (kcal/mol)
1	C1-C2-C4-C5 -176°; C2-C4-C5-C6 87°; C4-C5-C6-C7 -62°; C5-C6-C7-O8 -61°; C6-C7-O8-H20 76°; hydrogen bond O8-H···O3 1.96 Å	0.00
2	C1-C2-C4-C5 -160°; C2-C4-C5-C6 81°; C4-C5-C6-C7 -61°; C5-C6-C7-O8 75°; C6-C7-O8-H20 -170°	1.53
3	C1-C2-C4-C5 95°; C2-C4-C5-C6 56°; C4-C5-C6-C7 65°; C5-C6-C7-O8 -64°; C6-C7-O8-H20 -33°; hydrogen bond O8-H···O3 2.00 Å	1.62
4	C1-C2-C4-C5 164°; C2-C4-C5-C6 -59°; C4-C5-C6-C7 -47°; C5-C6-C7-O8 75°; C6-C7-O8-H20 59°	1.99
5	C1-C2-C4-C5 -174°; C2-C4-C5-C6 71°; C4-C5-C6-C7 -179°; C5-C6-C7-O8 -62°; C6-C7-O8-H20 178°	2.23

**CC(=O)CCCNC(C)=O**

conformer	shape	energy above the lowest (kcal/mol)
1	C1-C2-C4-C5 -159°; C2-C4-C5-C6 67°; C4-C5-C6-N7 64°; C5-C6-N7-C8 -96°; C6-N7-C8-C9 -174°	0.00
2	C1-C2-C4-C5 -177°; C2-C4-C5-C6 -87°; C4-C5-C6-N7 62°; C5-C6-N7-C8 -167°; C6-N7-C8-C9 -178°; hydrogen bond N7-H···O3 2.07 Å	0.92
3	C1-C2-C4-C5 -172°; C2-C4-C5-C6 -89°; C4-C5-C6-N7 62°; C5-C6-N7-C8 -168°; C6-N7-C8-C9 -178°; hydrogen bond N7-H···O3 2.05 Å	0.94
4	C1-C2-C4-C5 -67°; C2-C4-C5-C6 -65°; C4-C5-C6-N7 64°; C5-C6-N7-C8 74°; C6-N7-C8-C9 -176°	1.07
5	C1-C2-C4-C5 -177°; C2-C4-C5-C6 72°; C4-C5-C6-N7 178°; C5-C6-N7-C8 -79°; C6-N7-C8-C9 176°	1.73